Computed electron affinities of radicals (isolated molecules, 298.15 K, ±0.02 eV)

radical: anion; electron affinity (eV)
C=CC1=NC(F)=C[N]1: C=Cc1nc(F)c[n-]1; 2.604
[O]Cc1cnccn1: [O-]Cc1cnccn1; 2.379